## Computed reaction thermochemistry (isolated molecules, 298.15 K, ±0.03 eV)

reaction: type; ΔH (eV)
CCCNC(=O)C(C#N)CNC(C)=O + O (water) → CCCNC(=O)C(CNC(C)=O)C(N)=O: addition of water to the C≡N bond; -1.165
CCCNC(=O)C(CC)C(C)C + ClCl (chlorine) → CCCNC(=O)C(C(C)C)C(C)Cl + Cl (hydrogen chloride): chlorination of a saturated carbon; -1.347
CCCNC(=O)C(CN)CC(N)=O + C (methane) → CC (ethane) + CCNC(=O)C(CN)CC(N)=O: exchange of groups with methane; 0.147
CCCNC(=O)C(S)CCN + ClCl (chlorine) → CCC(Cl)NC(=O)C(S)CCN + Cl (hydrogen chloride): chlorination of a saturated carbon; -1.542
CCNC(=O)C(C)CC + ClCl (chlorine) → CCNC(=O)C(C)(Cl)CC + Cl (hydrogen chloride): chlorination of a saturated carbon; -1.423
CCNC(=O)C(CC(C)=O)C(C)=O + O (water) → CCNC(=O)C(CC(C)=O)C(C)(O)O: hydration of the carbonyl group; -0.324